Enthalpies of homolysis of CC(C)COC(=O)NCCl, calculated (gas phase, 298.15 K, from a machine-learned potential, ±2 kJ/mol)

bond: radicals formed, enthalpy of homolysis (kJ/mol)
N-H: CC(C)COC(=O)[N]CCl + [H], 460.8
C-H: [CH2]C(C)COC(=O)NCCl + [H], 426.6
C-N: CC(C)CO[C]=O + [NH]CCl, 424.4
C-O: CC(C)C[O] + O=[C]NCCl, 423.7
C-H: CC(C)[CH]OC(=O)NCCl + [H], 413.7
C-H: C[C](C)COC(=O)NCCl + [H], 406.2
C-H: CC(C)COC(=O)N[CH]Cl + [H], 400.6
C-N: CC(C)COC([NH])=O + [CH2]Cl, 399.3
C-O: [CH2]C(C)C + [O]C(=O)NCCl, 385.0
C-C: [CH3] + C[CH]COC(=O)NCCl, 375.9
C-C: C[CH]C + [CH2]OC(=O)NCCl, 372.3
C-Cl: [CH2]NC(=O)OCC(C)C + [Cl], 331.0